## Reaction enthalpies from bond strengths (calculated, gas phase, 298.15 K, bond dissociation enthalpies in kJ/mol, machine-learned potential, ±2 kJ/mol)

OC(F)Cl + N (ammonia) → NC(O)Cl + F (hydrogen fluoride): ΔH -13.7 kJ/mol
  broken: C-F in OC(F)Cl 485.0, N-H in N (ammonia) 448.6
  formed: C-N in NC(O)Cl 377.0, F-H in F (hydrogen fluoride) 570.3

CC(=O)C=CP(C)(C)=O + O (water) → CC(=O)O (acetic acid) + C=CP(C)(C)=O: ΔH -26.3 kJ/mol
  broken: C-C in CC(=O)C=CP(C)(C)=O 394.6, O-H in O (water) 496.4
  formed: C-O in CC(=O)O (acetic acid) 457.5, C-H in C=CP(C)(C)=O 459.8

O=C(O)CC=Cc1cccc(O)c1 + CCl (chloromethane) → C (methane) + O=C(O)C(Cl)C=Cc1cccc(O)c1: ΔH -4.9 kJ/mol
  broken: H-C in O=C(O)CC=Cc1cccc(O)c1 321.5, C-Cl in CCl (chloromethane) 349.7
  formed: H-C in C (methane) 438.0, C-Cl in O=C(O)C(Cl)C=Cc1cccc(O)c1 238.1